Calculated electron affinities of radicals (gas phase, 298.15 K, machine-learned potential, ±0.5 kcal/mol)

radical	anion	electron affinity (kcal/mol)
[CH2]S(=O)CSC(=O)CC(C)(C)C	[CH2-]S(=O)CSC(=O)CC(C)(C)C	46.5
COc1ccc([CH]C(=O)SC)cc1	COc1ccc([CH-]C(=O)SC)cc1	48.1
COCCSC(=O)[CH]S	COCCSC(=O)[CH-]S	48.7
COc1ccc(CSC(=O)C[CH]C(=O)O)cc1	COc1ccc(CSC(=O)C[CH-]C(=O)O)cc1	50.4
CS(=O)[CH]SC(=O)CC(C)(C)C	CS(=O)[CH-]SC(=O)CC(C)(C)C	50.8
CP(C)CSC(=O)[CH]C1CCC1	CP(C)CSC(=O)[CH-]C1CCC1	52.4
COc1ccc(CSC(=O)[CH]C(C)(C)C)cc1	COc1ccc(CSC(=O)[CH-]C(C)(C)C)cc1	52.7
[CH2]C(=O)SCOC	[CH2-]C(=O)SCOC	54.0
COCSC(=O)[CH]c1ccc(F)cc1	COCSC(=O)[CH-]c1ccc(F)cc1	54.0
COc1ccc(CSC(=O)[CH]CC(=O)O)cc1	COc1ccc(CSC(=O)[CH-]CC(=O)O)cc1	55.4
CP(C)[CH]C(=O)SCc1ccc(Cl)cc1	CP(C)[CH-]C(=O)SCc1ccc(Cl)cc1	57.4
COCCSC(=O)[CH]CF	COCCSC(=O)[CH-]CF	59.0
CS(=O)(=O)CC(=O)S[CH]C(N)=O	CS(=O)(=O)CC(=O)S[CH-]C(N)=O	59.1
COCCSC(=O)C[S]	COCCSC(=O)C[S-]	60.5
CS(=O)CSC(=O)[CH]C(C)(C)C	CS(=O)CSC(=O)[CH-]C(C)(C)C	62.5
[CH2]S(=O)(=O)CC(=O)SCC(N)=O	[CH2-]S(=O)(=O)CC(=O)SCC(N)=O	69.5
CS(=O)[CH]C(=O)SCCCl	CS(=O)[CH-]C(=O)SCCCl	71.1
CS(=O)(=O)CC(=O)SCC([NH])=O	CS(=O)(=O)CC(=O)SCC([NH-])=O	82.4
CS(=O)(=O)[CH]C(=O)SCC(N)=O	CS(=O)(=O)[CH-]C(=O)SCC(N)=O	87.8
COc1ccc(CSC(=O)CCC([O])=O)cc1	COc1ccc(CSC(=O)CCC(=O)[O-])cc1	88.2